## Conformers (calculated, gas phase, atoms numbered as in the SMILES, hydrogens last, ±0.004 eV)

### C=CCN/C=C\[N+](=O)[O-]

conformer: shape, relative energy (eV)
1: C1-C2-C3-N4 3°; C2-C3-N4-C5 -90°; C3-N4-C5-C6 170°; C5-C6-N7-O8 -180°; hydrogen bond N4-H···O9 1.94 Å, 0.000
2: C1-C2-C3-N4 -121°; C2-C3-N4-C5 -124°; C3-N4-C5-C6 180°; C5-C6-N7-O8 0°; hydrogen bond N4-H···O8 1.95 Å, 0.026
3: C1-C2-C3-N4 -123°; C2-C3-N4-C5 55°; C3-N4-C5-C6 174°; C5-C6-N7-O8 0°; hydrogen bond N4-H···O8 1.94 Å, 0.028
4: C1-C2-C3-N4 122°; C2-C3-N4-C5 -71°; C3-N4-C5-C6 175°; C5-C6-N7-O8 0°; hydrogen bond N4-H···O8 1.95 Å, 0.033
5: C1-C2-C3-N4 122°; C2-C3-N4-C5 -161°; C3-N4-C5-C6 -175°; C5-C6-N7-O8 180°; hydrogen bond N4-H···O9 1.94 Å, 0.091

### NC/C(=C/C1CCC1)C1CC1

1: H12-N1-C2-C3 54°; N1-C2-C3-C4 -120°; C3-C4-C5-C6 -136°; C2-C3-C9-C10 58°, 0.000
2: H12-N1-C2-C3 -61°; N1-C2-C3-C4 1°; C3-C4-C5-C6 -120°; C2-C3-C9-C10 -63°, 0.012
3: H12-N1-C2-C3 -174°; N1-C2-C3-C4 -116°; C3-C4-C5-C6 118°; C2-C3-C9-C10 136°, 0.015
4: H12-N1-C2-C3 64°; N1-C2-C3-C4 -99°; C3-C4-C5-C6 -124°; C2-C3-C9-C10 -49°, 0.050
5: H12-N1-C2-C3 62°; N1-C2-C3-C4 120°; C3-C4-C5-C6 144°; C2-C3-C9-C10 -58°, 0.052

### C=C([C@@H]1CC[C@@H](C#N)CC1)S(C)(=O)=O

1: C1-C2-C3-C4 34°; C1-C2-S11-C12 -106°; C2 on C3 equatorial; C7 on C6 equatorial, 0.000
2: C1-C2-C3-C4 -102°; C1-C2-S11-C12 -94°; C2 on C3 equatorial; C7 on C6 equatorial, 0.038
3: C1-C2-C3-C4 -139°; C1-C2-S11-C12 -122°; C2 on C3 equatorial; C7 on C6 equatorial, 0.137